Torsional energies of COc1ccc([C@@H]2COC(=O)C2)cc1, calculated (isolated molecules, the rest relaxed at each angle, atoms numbered as in the SMILES, hydrogens last, machine-learned potential, ±0.1 kcal/mol):

C1-O2-C3-C4 angle (degrees),energy (kcal/mol)
0,0.1
15,0.4
30,1.2
45,2.2
60,2.9
75,3.2
90,3.3
105,3.2
120,3.0
135,2.3
150,1.2
165,0.3
180,0.0
195,0.3
210,1.2
225,2.3
240,3.0
255,3.2
270,3.3
285,3.2
300,2.9
315,2.2
330,1.2
345,0.4